## Acidities (computed, isolated molecules, 298.15 K, from a machine-learned potential, ±0.5 kcal/mol)

### CC#CC=C(C)B(O)O

ion formed: atom; deprotonation enthalpy (kcal/mol)
- CC#CC=C(C)B([O-])O: O; 359.4

### C=Cc1ccc(CN)s1

- C=Cc1ccc(C[NH-])s1: N; 386.9

### CN(C)COC(=O)CF

- CN(C)COC(=O)[CH-]F: C; 366.8

### CC1CC(C=O)C(=O)O1

- CC1C[C-](C=O)C(=O)O1: C; 335.9

### CC(=O)CC1NC(=O)C1C1CO1

- CC(=O)CC1[N-]C(=O)C1C1CO1: N; 349.8
- CC(=O)[CH-]C1NC(=O)C1C1CO1: C; 351.2
- [CH2-]C(=O)CC1NC(=O)C1C1CO1: C; 354.3
- CC(=O)CC1NC(=O)[C-]1C1CO1: C; 359.8

### CC(C)c1cccc(CCCN)c1

- CC(C)c1cccc(CCC[NH-])c1: N; 390.4

### C=CC(CN)CC(C=C)OC(F)(F)F

- C=CC(C[NH-])CC(C=C)OC(F)(F)F: N; 384.1

### C=Cc1cc(OC(C)=O)ccc1C(F)(F)F

- C=Cc1cc(OC([CH2-])=O)ccc1C(F)(F)F: C; 354.0

### COC(=O)CC#CCC=O

- COC(=O)CC#C[CH-]C=O: C; 345.3
- COC(=O)[CH-]C#CCC=O: C; 348.5

### COC1C(=O)NC(=O)C1c1ccc(N)cc1

- COC1C(=O)[N-]C(=O)C1c1ccc(N)cc1: N; 338.4
- COC1C(=O)NC(=O)[C-]1c1ccc(N)cc1: C; 342.3
- CO[C-]1C(=O)NC(=O)C1c1ccc(N)cc1: C; 357.7
- COC1C(=O)NC(=O)C1c1ccc([NH-])cc1: N; 359.0

### CC(C)(C)c1cccc(C(=O)OCS(C)(=O)=O)c1

- [CH2-]S(=O)(=O)COC(=O)c1cccc(C(C)(C)C)c1: C; 359.6
- CC(C)(C)c1cccc(C(=O)O[CH-]S(C)(=O)=O)c1: C; 360.1